Calculated positions (Å), relaxed molecules. Atoms in no particular order

{"atoms": ["C", "H", "C", "H", "C", "O", "H", "H", "C", "H", "H", "C", "H", "C", "C", "H", "C", "O", "C", "O", "C", "C", "C", "H", "H", "H", "H", "H", "H", "C"],
 "positions": [[-0.91, -2.36, -1.05], [0.37, 0.75, 2.6], [1.77, 1.26, 0.19], [-3.94, -2.35, -1.04], [-1.84, -0.88, -2.69], [1.57, 1.45, -1.11], [-3.81, -2.69, -2.76], [-2.66, -0.59, -3.33], [0.42, -0.54, -1.9], [0.87, 2.02, 6.6], [1.1, -1.93, -0.43], [0.48, 1.78, 2.91], [-1.0, -3.23, -0.41], [-0.65, -0.16, -2.72], [0.75, 1.95, 5.55], [1.89, 0.65, -2.92], [1.71, 2.38, 2.24], [1.54, 2.42, 0.81], [0.6, 1.86, 4.36], [2.11, 0.23, 0.72], [-1.99, -1.99, -1.86], [0.28, -1.64, -1.07], [1.69, 0.26, -1.92], [2.6, 1.8, 2.48], [-0.55, 0.69, -3.37], [1.85, 3.41, 2.53], [2.53, -0.33, -1.57], [-0.4, 2.33, 2.58], [-3.11, -3.81, -1.59], [-3.28, -2.75, -1.82]]}

Bonds of each atom but hydrogen, with their lengths:
C1: H13 1.08, C21 1.40, C22 1.39
C3: O6 1.33, O18 1.34, O20 1.21
C5: H8 1.08, C14 1.39, C21 1.39
O6: C3 1.33, C23 1.44
C9: C14 1.40, C22 1.39, C23 1.50
C12: H2 1.08, C17 1.52, C19 1.46, H28 1.09
C14: C5 1.39, C9 1.40, H25 1.07
C15: H10 1.06, C19 1.20
C17: C12 1.52, O18 1.44, H24 1.09, H26 1.08
O18: C3 1.34, C17 1.44
C19: C12 1.46, C15 1.20
O20: C3 1.21
C21: C1 1.40, C5 1.39, C30 1.50
C22: C1 1.39, C9 1.39, H11 1.08
C23: O6 1.44, C9 1.50, H16 1.09, H27 1.08
C30: H4 1.10, H7 1.08, C21 1.50, H29 1.10

Double bond: C3=O20
Triple bond: C15#C19
Aromatic bonds: C1:C21, C1:C22, C5:C14, C5:C21, C9:C14, C9:C22

SMILES: C#CCCOC(=O)OCc1ccc(C)cc1

Atoms in the order of the SMILES: C15, C19, C12, C17, O18, C3, O20, O6, C23, C9, C22, C1, C21, C30, C5, C14

---

{"atoms": ["H", "H", "C", "C", "H", "C", "H", "H", "H", "N", "H", "C", "C", "C", "C", "O", "C", "H", "C", "H", "C", "C", "H", "H", "C", "H", "O", "H", "C"],
 "positions": [[0.39, 3.57, 1.81], [-2.1, 0.03, -1.54], [1.25, -1.84, -1.21], [0.05, 2.59, 1.5], [2.62, -1.72, -3.4], [-1.89, -1.24, 0.85], [-0.44, 0.15, -3.36], [-0.88, 2.13, 3.38], [2.41, 1.09, -0.97], [1.98, -0.94, -3.35], [1.62, -0.71, -4.26], [-0.23, -0.43, -2.47], [-0.49, 0.28, 2.41], [-0.1, 1.7, 2.74], [-0.9, -1.24, -0.29], [-2.6, 0.95, 1.55], [-1.16, -0.5, -1.45], [-0.92, 2.72, 1.02], [-1.77, 0.08, 1.58], [0.83, 1.65, 3.3], [0.99, -1.09, -2.36], [1.0, 2.03, 0.53], [0.55, -2.46, 0.71], [-1.67, -2.05, 1.53], [1.76, 1.53, -0.25], [2.2, -2.36, -1.11], [0.1, -0.69, 2.83], [-2.91, -1.32, 0.49], [0.32, -1.9, -0.19]]}

Bonds of each atom but hydrogen, with their lengths:
C3: C21 1.40, H26 1.09, C29 1.38
C4: H1 1.08, C14 1.53, H18 1.09, C22 1.47
C6: C15 1.51, C19 1.51, H24 1.08, H28 1.08
N10: H5 1.01, H11 1.01, C21 1.41
C12: H7 1.08, C17 1.38, C21 1.39
C13: C14 1.51, C19 1.54, O27 1.21
C14: C4 1.53, H8 1.10, C13 1.51, H20 1.09
C15: C6 1.51, C17 1.40, C29 1.39
O16: C19 1.20
C17: H2 1.08, C12 1.38, C15 1.40
C19: C6 1.51, C13 1.54, O16 1.20
C21: C3 1.40, N10 1.41, C12 1.39
C22: C4 1.47, C25 1.20
C25: H9 1.07, C22 1.20
O27: C13 1.21
C29: C3 1.38, C15 1.39, H23 1.08

Double bonds: C13=O27, O16=C19
Triple bond: C22#C25
Aromatic bonds: C3:C21, C3:C29, C12:C17, C12:C21, C15:C17, C15:C29

SMILES: C#CCCC(=O)C(=O)Cc1ccc(N)cc1

Atoms in the order of the SMILES: C25, C22, C4, C14, C13, O27, C19, O16, C6, C15, C17, C12, C21, N10, C3, C29